Enthalpies of isomers, computed (gas phase, 298.15 K):

C7H8F3NO2 (±0.02 eV):

isomer,enthalpy above the lowest of these (eV)
C=C(C)/C=N/OC(=O)CC(F)(F)F,1.949
C#CCCNC(=O)COC(F)(F)F,1.577
C[C@H](CC(F)(F)F)OC(=O)CC#N,0.000
CC(=O)C/C=N\C(=O)CC(F)(F)F,0.537
O=C(CC1CC1)/N=C/OC(F)(F)F,1.412
CC(=O)CCC(=O)/N=C/C(F)(F)F,0.633
C#CCN(C)C(=O)COC(F)(F)F,2.149
CC#CCNC(=O)COC(F)(F)F,1.542

C13H24N6O4 (±0.014 eV):

isomer,enthalpy above the lowest of these (eV)
CN(C)[C@H]1CC[C@@H](OCN(CC(N)=O)c2nnon2)CCCO1,0.063
CN(C)[C@H]1CC[C@H](OCN(CC(N)=O)c2nnon2)CCCO1,0.000

C8H17N4O3PS (±0.03 eV):

isomer,enthalpy above the lowest of these (eV)
C[P@](CCCO)NS(=O)(=O)[C@@]1(N)CCN1C#N,0.515
C[P@](CC(C)(C)C)Nc1nnc(S(N)(=O)=O)o1,0.000